Computed proton affinities (isolated molecules, 298.15 K, from a machine-learned potential, ±0.5 kcal/mol):

**COc1csc(CO)n1**

ion formed: atom, proton affinity (kcal/mol)
COc1csc(CO)[nH+]1: N, 223.5
C[OH+]c1csc(CO)n1: O, 186.9

**COc1csc(Cl)n1**

COc1csc(Cl)[nH+]1: N, 213.1
C[OH+]c1csc(Cl)n1: O, 180.8

**COc1csc(OC)n1**

COc1csc(OC)[nH+]1: N, 221.6
COc1nc([OH+]C)cs1: O, 186.7
COc1csc([OH+]C)n1: O, 176.9

**COc1nc(Br)cs1**

COc1[nH+]c(Br)cs1: N, 214.5
C[OH+]c1nc(Br)cs1: O, 171.2

**COc1nc(C)cs1**

COc1[nH+]c(C)cs1: N, 222.7
C[OH+]c1nc(C)cs1: O, 177.4

**COc1nc(CO)cs1**

COc1[nH+]c(CO)cs1: N, 223.1
C[OH+]c1nc(CO)cs1: O, 175.0